Deprotonation enthalpies, calculated (gas phase, 298.15 K, from a machine-learned potential, ±0.03 eV)

CC(CC(N)=O)Cc1ccccc1

| ion formed | atom | deprotonation enthalpy (eV) |
| --- | --- | --- |
| CC(CC([NH-])=O)Cc1ccccc1 | N | 15.445 |
| CC([CH-]C(N)=O)Cc1ccccc1 | C | 16.026 |

CNC12CCNC(Br)C1(C(N)=O)SCN2

| ion formed | atom | deprotonation enthalpy (eV) |
| --- | --- | --- |
| CNC12CCNC(Br)C1(C([NH-])=O)SCN2 | N | 15.057 |
| CNC12CCNC(Br)C1(C(N)=O)SC[N-]2 | N | 15.596 |